Electron affinities of radicals, computed (gas phase, 298.15 K, machine-learned potential, ±0.02 eV)

radical: anion, electron affinity (eV)
- C[N]C(=O)Cc1ccc(Cl)cc1: C[N-]C(=O)Cc1ccc(Cl)cc1, 2.957
- CNC(=O)[CH]c1ccc(Cl)cc1: CNC(=O)[CH-]c1ccc(Cl)cc1, 1.977
- C[N]C(=O)Cc1ccc(OC)cc1: C[N-]C(=O)Cc1ccc(OC)cc1, 2.738
- CNC(=O)[CH]c1ccc(OC)cc1: CNC(=O)[CH-]c1ccc(OC)cc1, 1.724
- C[N]C(=O)Cc1ccc([N+](=O)[O-])cc1: C[N-]C(=O)Cc1ccc([N+](=O)[O-])cc1, 3.183
- CNC(=O)[CH]c1ccc([N+](=O)[O-])cc1: CNC(=O)[CH-]c1ccc([N+](=O)[O-])cc1, 2.603
- C[N]C(=O)Cc1ccccc1: C[N-]C(=O)Cc1ccccc1, 2.769
- CNC(=O)[CH]c1ccccc1: CNC(=O)[CH-]c1ccccc1, 1.791